# Calculated molecules in contact (gas phase, best geometry found, against the relaxed molecules far apart, machine-learned potential, ±0.1 kcal/mol)

pair                    energy gained on contact (kcal/mol)  closest contact
CC with C1CCCC1         2.0                                  H···H 2.42 Å
N#CCC(=O)S with FC(F)F  4.1                                  N···H 2.65 Å

23
CC and C1CCCC1, energy gained on contact 2.0 kcal/mol
C -1.4097 -1.5771 2.0834
C 0.0297 -1.1040 2.2263
H -2.0705 -1.0349 2.7580
H -1.7773 -1.4256 1.0694
H -1.5011 -2.6378 2.3122
H 0.6929 -1.6447 1.5519
H 0.3951 -1.2566 3.2407
H 0.1224 -0.0425 1.9978
C -0.8452 1.0006 -0.8043
C -0.3580 -0.2781 -1.5137
C 1.0364 0.0762 -2.0295
C 1.6039 0.9275 -0.8972
C 0.4276 1.8330 -0.5135
H -1.3896 0.7638 0.1087
H -1.5281 1.5589 -1.4432
H -1.0356 -0.6054 -2.3007
H -0.2742 -1.0951 -0.7948
H 1.6425 -0.7987 -2.2613
H 0.9571 0.6790 -2.9375
H 2.4941 1.4882 -1.1783
H 1.8691 0.2802 -0.0584
H 0.4386 2.7268 -1.1379
H 0.4800 2.1663 0.5219

14
N#CCC(=O)S and FC(F)F, energy gained on contact 4.1 kcal/mol
N 0.9051 -1.8355 -0.9214
C -0.0780 -1.2585 -0.7317
C -1.2941 -0.5008 -0.4645
C -1.3822 0.8605 -1.1537
O -2.2998 1.5960 -0.9120
S -0.0875 1.2261 -2.3057
H -2.1634 -1.0773 -0.7795
H -1.3801 -0.3268 0.6074
H -0.6287 2.4081 -2.6237
F 2.4882 0.1788 2.8109
C 1.7217 -0.2573 1.8185
F 0.6918 -0.9235 2.3455
F 1.2295 0.8029 1.1723
H 2.2775 -0.8927 1.1376